Molecules in contact (computed, gas phase, best geometry found, against the relaxed molecules far apart, from a machine-learned potential, ±0.4 kJ/mol)

| pair | energy gained on contact (kJ/mol) |
| --- | --- |
| C=CC1C=C1 with ammonia (N) | 12.9 |